Isomers of C6H5BrN6 (computed, gas phase, 298.15 K, ±0.2 kcal/mol)

isomer,ΔH relative to the lowest isomer listed (kcal/mol)
Brc1cnn(/C=N\c2c[nH]nn2)c1,6.6
Brc1cnn(/C=N/c2c[nH]nn2)c1,0.0